**Conformers, calculated (isolated molecules, atoms numbered as in the SMILES, hydrogens last, from a machine-learned potential, ±0.1 kcal/mol)**

O=C(SCOC(F)(F)F)c1nc(S)cnc1F

conformer,shape,ΔE (kcal/mol)
1,O1-C2-S3-C4 3°; C2-S3-C4-O5 105°; S3-C4-O5-C6 -89°; C4-O5-C6-F7 65°; O1-C2-C10-N11 179°,0.00
2,O1-C2-S3-C4 -2°; C2-S3-C4-O5 -84°; S3-C4-O5-C6 171°; C4-O5-C6-F7 178°; O1-C2-C10-N11 -179°,0.10
3,O1-C2-S3-C4 -2°; C2-S3-C4-O5 -84°; S3-C4-O5-C6 -179°; C4-O5-C6-F7 -59°; O1-C2-C10-N11 -178°,0.11
4,O1-C2-S3-C4 1°; C2-S3-C4-O5 178°; S3-C4-O5-C6 99°; C4-O5-C6-F7 -56°; O1-C2-C10-N11 -179°,1.78
5,O1-C2-S3-C4 0°; C2-S3-C4-O5 180°; S3-C4-O5-C6 179°; C4-O5-C6-F7 180°; O1-C2-C10-N11 -180°,2.13

O=C(Sc1nnn([C@@H](O)c2nc3c(s2)CCCO3)n1)c1conn1

conformer,shape,ΔE (kcal/mol)
1,O1-C2-S3-C4 158°; C2-S3-C4-N5 134°; N6-N7-C8-O9 132°; N7-C8-O9-H26 92°; N7-C8-C10-N11 -97°; hydrogen bond O9-H···N11 2.16 Å,0.00
2,O1-C2-S3-C4 1°; C2-S3-C4-N5 90°; N6-N7-C8-O9 -61°; N7-C8-O9-H26 102°; N7-C8-C10-N11 -114°; hydrogen bond O9-H···N11 2.09 Å,0.97
3,O1-C2-S3-C4 4°; C2-S3-C4-N5 96°; N6-N7-C8-O9 118°; N7-C8-O9-H26 105°; N7-C8-C10-N11 -116°; hydrogen bond O9-H···N11 2.06 Å,1.77
4,O1-C2-S3-C4 1°; C2-S3-C4-N5 101°; N6-N7-C8-O9 131°; N7-C8-O9-H26 71°; N7-C8-C10-N11 142°,2.19
5,O1-C2-S3-C4 0°; C2-S3-C4-N5 100°; N6-N7-C8-O9 132°; N7-C8-O9-H26 70°; N7-C8-C10-N11 143°,2.23

O=C(Sc1nnsn1)[C@@]12CCCCC[C@H]1CCCC2

conformer,shape,ΔE (kcal/mol)
1,O1-C2-S3-C4 12°; C2-S3-C4-N5 73°; O1-C2-C9-C10 -112°; C2 on C9 axial; C10 on C9 equatorial; C14 on C15 equatorial,0.00
2,O1-C2-S3-C4 4°; C2-S3-C4-N5 91°; O1-C2-C9-C10 -106°; C2 on C9 axial; C10 on C9 equatorial; C14 on C15 equatorial,1.01
3,O1-C2-S3-C4 0°; C2-S3-C4-N5 -88°; O1-C2-C9-C10 -108°; C2 on C9 axial; C10 on C9 equatorial; C14 on C15 equatorial,1.03
4,O1-C2-S3-C4 -9°; C2-S3-C4-N5 -74°; O1-C2-C9-C10 -147°; C2 on C9 axial; C10 on C9 equatorial; C14 on C15 equatorial,1.43
5,O1-C2-S3-C4 -4°; C2-S3-C4-N5 -84°; O1-C2-C9-C10 28°; C2 on C9 axial; C10 on C9 equatorial; C14 on C15 equatorial,3.30

O=C([N+](=O)[O-])[C@@]12CCC[C@@H]1[C@](O)(F)CC2

conformer,shape,ΔE (kcal/mol)
1,O1-C2-N3-O4 -53°; O1-C2-C6-C7 138°; C10-C11-O12-H23 178°,0.00
2,O1-C2-N3-O4 45°; O1-C2-C6-C7 -144°; C10-C11-O12-H23 178°,0.43
3,O1-C2-N3-O4 45°; O1-C2-C6-C7 98°; C10-C11-O12-H23 178°,0.47
4,O1-C2-N3-O4 134°; O1-C2-C6-C7 -87°; C10-C11-O12-H23 172°,0.74

O=C([N+](=O)[O-])[C@@]12CCC[C@H]1[C@@](O)(F)CC2

conformer,shape,ΔE (kcal/mol)
1,O1-C2-N3-O4 101°; O1-C2-C6-C7 -69°; C10-C11-O12-H23 -176°,0.00
2,O1-C2-N3-O4 86°; O1-C2-C6-C7 144°; C10-C11-O12-H23 -174°,0.96

O=C(c1[nH]c([N+](=O)[O-])nc1OC(F)(F)F)n1nccn1

conformer,shape,ΔE (kcal/mol)
1,O1-C2-C3-N4 180°; N4-C5-N6-O7 180°; N9-C10-O11-C12 0°; C10-O11-C12-F13 -180°; O1-C2-N16-N17 -1°; hydrogen bond N4-H···N20 2.05 Å,0.00
2,O1-C2-C3-N4 18°; N4-C5-N6-O7 -1°; N9-C10-O11-C12 50°; C10-O11-C12-F13 -79°; O1-C2-N16-N17 -155°,2.52
3,O1-C2-C3-N4 -18°; N4-C5-N6-O7 -180°; N9-C10-O11-C12 99°; C10-O11-C12-F13 -60°; O1-C2-N16-N17 158°,2.93